**Calculated electron affinities of radicals (gas phase, 298.15 K, ±0.6 kcal/mol)**

| radical | anion | electron affinity (kcal/mol) |
| --- | --- | --- |
| CC(C)(C)C1CCCC(C[O])N1 | CC(C)(C)C1CCCC(C[O-])N1 | 48.7 |
| CC(C)(C)C1CCCC(CO)[N]1 | CC(C)(C)C1CCCC(CO)[N-]1 | 34.1 |
| CN(CF)C(=O)[CH]C(N)=O | CN(CF)C(=O)[CH-]C(N)=O | 63.4 |
| CN(CF)C(=O)CC([NH])=O | CN(CF)C(=O)CC([NH-])=O | 77.1 |
| CP(C)N[C](C(=O)O)c1ccc([N+](=O)[O-])cc1 | CP(C)N[C-](C(=O)O)c1ccc([N+](=O)[O-])cc1 | 58.8 |
| [CH2]C(=O)Nc1cccc(CC(=O)O)c1 | [CH2-]C(=O)Nc1cccc(CC(=O)O)c1 | 46.5 |
| CC(=O)[N]c1cccc(CC(=O)O)c1 | CC(=O)[N-]c1cccc(CC(=O)O)c1 | 64.2 |
| CC(=O)Nc1cccc([CH]C(=O)O)c1 | CC(=O)Nc1cccc([CH-]C(=O)O)c1 | 51.9 |
| CC(=O)Nc1cccc(CC([O])=O)c1 | CC(=O)Nc1cccc(CC(=O)[O-])c1 | 85.7 |